Calculated positions (Å), displacements from the relaxed shape (Å), forces (eV/Å, ±0.009) and work on the way back, half of force times distance (eV), distorted molecules. Atoms in the order of the SMILES, hydrogens last

COC(=O)[C@@H](O)CB(O)O

{"atoms": ["C", "O", "C", "O", "C", "O", "C", "B", "O", "O", "H", "H", "H", "H", "H", "H", "H", "H", "H"],
 "positions": [[-2.436, -0.255, 2.296], [-1.507, 0.337, 1.334], [-0.35, -0.272, 1.307], [0.016, -1.139, 2.044], [0.591, 0.316, 0.276], [1.913, -0.122, 0.487], [0.129, -0.023, -1.153], [1.122, 0.362, -2.283], [0.535, 0.646, -3.49], [2.468, 0.401, -2.112], [-2.643, -1.298, 2.085], [-2.049, -0.077, 3.29], [-3.33, 0.356, 2.236], [0.555, 1.411, 0.355], [1.809, -0.812, 1.163], [-0.88, 0.392, -1.303], [-0.017, -1.118, -1.185], [1.318, 0.837, -4.154], [2.672, 0.188, -1.176]],
 "displacements": [[0.001, -0.032, -0.001], [0.018, 0.025, 0.008], [-0.029, -0.023, -0.018], [-0.009, -0.004, -0.025], [0.003, -0.014, 0.012], [0.013, 0.026, -0.018], [0.023, 0.027, -0.017], [0.009, 0.01, 0.008], [-0.058, -0.006, 0.024], [0.008, 0.012, 0.007], [-0.02, -0.024, -0.011], [-0.025, 0.037, -0.006], [0.015, -0.001, 0.046], [-0.036, -0.005, -0.02], [-0.01, 0.031, -0.008], [-0.006, 0.0, 0.015], [0.012, 0.019, -0.015], [0.031, 0.001, -0.004], [-0.02, 0.051, 0.041]],
 "forces": [[-0.04, 1.127, -0.074], [-1.336, -0.516, 0.354], [1.384, 1.02, -0.626], [0.066, -1.116, 0.726], [-0.465, 0.904, -1.12], [-0.326, -0.401, 0.661], [-0.96, -0.726, 1.062], [-0.226, 0.224, -0.437], [3.105, 0.563, -1.948], [0.01, -0.048, 0.469], [0.207, 0.056, 0.007], [0.279, -0.472, 0.173], [-0.124, -0.134, -0.379], [0.082, -0.193, 0.282], [0.36, -0.005, -0.076], [0.422, 0.004, -0.098], [0.109, 0.185, -0.118], [-2.495, -0.54, 1.83], [-0.052, 0.07, -0.688]],
 "work": [[0.018], [0.017], [0.026], [0.007], [0.014], [0.013], [0.03], [0.002], [0.115], [-0.001], [0.003], [0.013], [0.01], [0.004], [0.002], [0.002], [-0.003], [0.043], [0.012]]}

Sum of the work: 0.324 eV. Energy above the relaxed shape: 0.338 eV

N#CC[C@@H]1C=CCC[C@H]1C1CC1

{"atoms": ["N", "C", "C", "C", "C", "C", "C", "C", "C", "C", "C", "C", "H", "H", "H", "H", "H", "H", "H", "H", "H", "H", "H", "H", "H", "H", "H"],
 "positions": [[-0.889, 1.663, -2.886], [-1.417, 1.302, -1.903], [-2.125, 0.59, -0.691], [-1.043, 0.56, 0.418], [-0.694, 1.978, 0.778], [0.552, 2.355, 1.067], [1.707, 1.503, 1.356], [1.301, 0.102, 1.28], [0.16, -0.253, 0.191], [0.02, -1.674, -0.179], [0.946, -2.682, -1.01], [-0.376, -2.13, -1.277], [-2.918, 1.003, -0.496], [-2.221, -0.413, -1.114], [-1.489, 0.123, 1.278], [-1.488, 2.663, 0.712], [0.577, 3.472, 1.568], [2.375, 1.788, 0.502], [2.33, 1.6, 2.207], [0.636, -0.181, 2.168], [2.188, -0.64, 1.101], [0.641, 0.237, -0.871], [-0.608, -2.302, 0.868], [1.212, -3.521, -0.395], [1.874, -2.076, -1.179], [-0.313, -1.656, -2.281], [-1.025, -3.035, -1.463]],
 "displacements": [[0.048, 0.083, 0.03], [0.006, 0.163, 0.06], [-0.12, 0.031, 0.062], [-0.023, 0.0, -0.01], [0.016, 0.007, -0.073], [0.05, -0.031, -0.152], [0.016, 0.029, 0.063], [0.031, 0.09, 0.034], [-0.096, -0.02, 0.061], [0.04, 0.029, -0.124], [-0.046, -0.132, -0.239], [-0.043, 0.127, 0.142], [-0.022, -0.13, -0.002], [0.098, 0.044, -0.13], [0.059, 0.068, 0.032], [0.045, -0.015, -0.126], [-0.068, 0.045, 0.087], [0.009, 0.093, 0.041], [0.075, -0.081, 0.003], [-0.181, 0.089, -0.035], [0.051, -0.007, 0.001], [-0.045, 0.081, -0.069], [-0.084, -0.126, 0.088], [0.042, 0.029, 0.015], [0.013, -0.03, -0.01], [0.021, -0.091, -0.03], [0.022, 0.028, 0.032]],
 "forces": [[-0.724, -0.375, 1.529], [-0.659, -0.41, -0.183], [11.091, -4.064, -4.475], [-1.411, 0.799, 0.306], [1.168, -1.427, -0.382], [-1.278, 4.443, 3.872], [0.854, 0.28, -3.101], [-1.961, -4.437, -0.564], [5.211, 2.471, -4.23], [0.516, 1.101, 13.888], [3.544, 2.382, 2.735], [-4.79, -6.595, -13.836], [-8.286, 4.335, 2.31], [-0.588, 0.057, 0.359], [-0.966, -0.407, 1.039], [-0.724, 0.971, 0.048], [0.287, -2.526, -1.817], [0.074, -0.677, 0.473], [-0.013, 1.01, 1.205], [1.714, 0.219, -0.221], [-1.737, 1.252, 0.663], [-0.982, -1.053, 2.296], [1.993, 1.7, -2.819], [-0.671, -0.569, -0.204], [-1.052, -0.599, -0.72], [-0.444, 0.661, 1.032], [-0.166, 1.455, 0.797]],
 "work": [[0.01], [0.041], [0.867], [-0.015], [-0.018], [0.395], [0.087], [0.24], [0.404], [0.835], [0.566], [1.298], [0.193], [0.051], [0.026], [0.027], [0.146], [0.021], [0.04], [0.142], [0.048], [0.1], [0.315], [0.024], [-0.006], [0.05], [-0.031]]}

Sum of the work: 5.853 eV. Energy above the relaxed shape: 5.847 eV